Reaction enthalpies from bond strengths, calculated (isolated molecules, 298.15 K, bond dissociation enthalpies in kcal/mol, machine-learned potential, ±0.6 kcal/mol)

c1ccc(OC2CCO2)cc1 + ammonia (N) → aniline (Nc1ccccc1) + OC1CCO1
Broken: C-O in c1ccc(OC2CCO2)cc1 99.2, N-H in ammonia (N) 107.2
Formed: C-N in aniline (Nc1ccccc1) 103.9, O-H in OC1CCO1 103.4
ΔH = 206.4 - 207.3 = -0.9 kcal/mol

c1coc(C2CCO2)c1 + ammonia (N) → NC1CCO1 + furan (c1ccoc1)
Broken: C-C in c1coc(C2CCO2)c1 109.1, N-H in ammonia (N) 107.2
Formed: C-N in NC1CCO1 91.9, C-H in furan (c1ccoc1) 119.9
ΔH = 216.3 - 211.8 = 4.5 kcal/mol

C#CC1CC1C=C + hydrogen bromide (Br) → bromoacetylene (C#CBr) + vinylcyclopropane (C=CC1CC1)
Broken: C-C in C#CC1CC1C=C 133.8, Br-H in hydrogen bromide (Br) 87.2
Formed: C-Br in bromoacetylene (C#CBr) 95.3, C-H in vinylcyclopropane (C=CC1CC1) 107.3
ΔH = 221.0 - 202.6 = 18.4 kcal/mol

C#CC=CC1CC1Cc1ccccc1 + ammonia (N) → C#CC=CN + benzylcyclopropane (c1ccc(CC2CC2)cc1)
Broken: C-C in C#CC=CC1CC1Cc1ccccc1 115.2, N-H in ammonia (N) 107.2
Formed: C-N in C#CC=CN 108.2, C-H in benzylcyclopropane (c1ccc(CC2CC2)cc1) 108.7
ΔH = 222.4 - 216.9 = 5.5 kcal/mol

C#CC=CC1CC1OC + water (O) → C#CC=CC1CC1O + methanol (CO)
Broken: C-O in C#CC=CC1CC1OC 95.5, O-H in water (O) 118.6
Formed: C-O in C#CC=CC1CC1O 102.0, O-H in methanol (CO) 104.7
ΔH = 214.1 - 206.7 = 7.4 kcal/mol

C#CC=CC1CC1c1ccc(OC)cc1 + hydrogen fluoride (F) → C#CC=CF + (4-methoxyphenyl)cyclopropane (COc1ccc(C2CC2)cc1)
Broken: C-C in C#CC=CC1CC1c1ccc(OC)cc1 113.6, F-H in hydrogen fluoride (F) 136.3
Formed: C-F in C#CC=CF 125.3, C-H in (4-methoxyphenyl)cyclopropane (COc1ccc(C2CC2)cc1) 108.0
ΔH = 249.9 - 233.3 = 16.6 kcal/mol

C#CCC1CC1C=CS(C)(=O)=O + hydrogen peroxide (OO) → CS(=O)(=O)C=CO + C#CCC1CC1O
Broken: C-C in C#CCC1CC1C=CS(C)(=O)=O 112.6, O-O in hydrogen peroxide (OO) 50.1
Formed: C-O in CS(=O)(=O)C=CO 116.2, C-O in C#CCC1CC1O 103.1
ΔH = 162.7 - 219.3 = -56.6 kcal/mol

C#CCC=CC1CC1C1CCC1 + methane (C) → C#CCC=CC + cyclopropylcyclobutane (C1CC(C2CC2)C1)
Broken: C-C in C#CCC=CC1CC1C1CCC1 111.6, C-H in methane (C) 104.7
Formed: C-C in C#CCC=CC 102.5, C-H in cyclopropylcyclobutane (C1CC(C2CC2)C1) 108.7
ΔH = 216.3 - 211.2 = 5.1 kcal/mol